Geometry (calculated, isolated molecules, Å, at the energy minimum)

20
C8H9NO2
C 0.30 0.27 2.20
H -0.46 -1.93 -2.40
H 2.17 0.71 3.07
H -1.75 0.66 1.75
H 1.56 1.91 1.80
N -1.55 -1.51 0.24
O -2.17 -1.62 1.49
C -0.16 -0.21 -1.10
H -2.64 -2.45 1.40
C -0.89 -0.41 0.15
C -0.79 0.63 1.23
C -0.02 -0.96 -2.23
C 1.14 0.93 -2.44
O 0.54 0.95 -1.22
C 1.40 1.00 2.37
H 1.17 -0.50 -4.08
H 1.74 1.78 -2.68
H -0.59 1.60 0.79
H 0.16 -0.64 2.76
C 0.83 -0.22 -3.10

Structure: C=CC/C(=N\O)c1ccco1

22
C9H10N2O
O 0.14 2.29 2.01
C -0.59 1.13 0.25
H 2.03 0.83 1.02
H -1.88 1.97 -1.19
C -0.38 -0.29 -2.95
H -2.06 0.22 -1.01
C 0.10 -0.08 0.76
H 0.32 -0.41 -3.76
C -1.34 1.04 -1.06
C -0.59 -1.29 0.87
C 0.09 -2.42 1.31
H 3.09 -1.29 1.76
C 1.45 -0.08 1.09
H -1.64 -1.36 0.62
H 0.31 1.60 -2.40
N 1.39 -2.42 1.62
C -0.40 0.81 -2.20
N -0.58 2.28 0.81
H -0.43 -3.36 1.41
H -1.08 -1.10 -2.77
C 2.04 -1.27 1.50
H 0.00 3.19 2.31

Structure: C=CC/C(=N/O)c1ccncc1

22
C9H10N2O
H 0.20 3.70 -1.29
H -0.14 -1.41 1.04
C -0.38 0.68 3.11
H -0.67 -3.62 0.10
C -0.07 -0.72 -2.26
H 0.10 0.08 -2.98
C 0.04 -0.47 -0.90
C -0.49 -2.78 -0.56
C 0.36 0.88 -0.38
H 0.22 -0.18 3.36
C 0.92 1.06 1.01
H 1.45 0.16 1.31
C -0.38 -2.00 -2.69
C -0.18 -1.54 -0.03
C -0.16 1.38 2.00
H -0.77 2.24 1.77
H 1.63 1.88 0.97
H -1.17 0.95 3.80
N 0.11 1.85 -1.17
N -0.59 -3.03 -1.87
O 0.42 3.09 -0.59
H -0.46 -2.21 -3.75

Structure: C=CC/C(=N\O)c1ccncc1

13
C4H6BrNO
H -2.41 0.64 -1.93
H -0.30 -0.16 1.53
H -0.11 1.47 0.84
N 1.94 -1.06 0.41
C 1.35 0.05 0.24
Br 2.35 1.37 -0.66
C -1.01 0.05 -0.48
O 1.09 -1.98 1.05
H -1.08 -1.00 -0.73
H 1.67 -2.74 1.15
H -1.68 2.00 -0.91
C -1.74 0.94 -1.14
C -0.06 0.41 0.62

Structure: C=CC/C(Br)=N\O

19
C6H11NO
H -0.44 1.28 2.15
C 0.39 -2.80 0.25
H -0.03 -2.00 -1.64
O -1.05 0.42 -2.49
C 0.92 1.21 0.44
C -0.04 0.58 -0.52
H 0.90 -3.67 -0.13
H 0.31 -2.70 1.33
H -0.91 -0.66 0.99
H 1.56 1.89 -0.11
H 0.93 2.37 2.27
C -0.82 -0.64 -0.09
H 1.55 0.42 0.86
N -0.12 1.11 -1.68
C -0.12 -1.88 -0.56
C 0.21 1.95 1.58
H -0.40 2.76 1.18
H -1.82 -0.59 -0.52
H -1.01 0.93 -3.31

Structure: C=CC/C(CC)=N\O

26
C11H13NO
H 2.02 3.59 -2.03
C 1.70 0.56 -0.54
C -1.07 -0.48 1.75
C 0.80 -1.52 3.04
C -0.19 -1.11 -0.60
H 3.24 2.05 -0.53
H 1.24 -2.35 3.58
C -0.25 1.07 -1.85
C 2.27 1.78 -0.90
H -3.72 -1.34 -1.43
H -2.02 -0.21 2.22
C -1.36 -0.87 0.32
H 2.24 -0.11 0.12
H -0.22 2.95 -2.87
C 1.58 2.64 -1.74
C -0.41 -1.59 2.51
N -2.59 -0.94 -0.00
H -0.98 -2.51 2.60
H 0.54 -1.72 -0.07
H -0.53 -1.66 -1.47
O -2.77 -1.29 -1.36
H -1.23 0.79 -2.21
C 0.44 0.20 -1.01
H 1.40 -0.61 2.95
H -0.42 0.40 1.75
C 0.32 2.29 -2.22

Structure: C=CC/C(Cc1ccccc1)=N/O